**Effects of one substituent (calculated, isolated molecules, 298.15 K, machine-learned potential, ±0.5 kcal/mol)**

Bond dissociation enthalpy

substituent: molecule, product, bond dissociation enthalpy (kcal/mol)
dimethylphosphino: CP(C)CC(=O)SCCC(=O)O, CP(C)CC(=O)[S] + [CH2]CC(=O)O, 72.9
methylthio: CSCC(=O)SCCC(=O)O, CSCC(=O)[S] + [CH2]CC(=O)O, 73.4
mercapto: O=C(O)CCSC(=O)CS, [CH2]CC(=O)O + O=C([S])CS, 75.0
ethynyl: C#CCC(=O)SCCC(=O)O, C#CCC(=O)[S] + [CH2]CC(=O)O, 76.3
methoxycarbonyl: COC(=O)CC(=O)SCCC(=O)O, COC(=O)CC(=O)[S] + [CH2]CC(=O)O, 77.8
4-cyanophenyl: N#Cc1ccc(CC(=O)SCCC(=O)O)cc1, N#Cc1ccc(CC(=O)[S])cc1 + [CH2]CC(=O)O, 79.2
carboxy: O=C(O)CCSC(=O)CC(=O)O, [CH2]CC(=O)O + O=C(O)CC(=O)[S], 79.5

substituent: molecule, product, bond dissociation enthalpy (kcal/mol)
H: trifluoromethoxybenzene (FC(F)(F)Oc1ccccc1), FC(F)(F)Oc1[c]cccc1 + [H], 113.9
chloromethyl: FC(F)(F)Oc1cccc(CCl)c1, FC(F)(F)Oc1[c]ccc(CCl)c1 + [H], 114.3
methoxymethyl: COCc1cccc(OC(F)(F)F)c1, COCc1cc[c]c(OC(F)(F)F)c1 + [H], 114.3
cyano: N#Cc1cccc(OC(F)(F)F)c1, N#Cc1cc[c]c(OC(F)(F)F)c1 + [H], 114.4
2-oxopropyl: CC(=O)Cc1cccc(OC(F)(F)F)c1, CC(=O)Cc1cc[c]c(OC(F)(F)F)c1 + [H], 114.7
phenyl: FC(F)(F)Oc1cccc(-c2ccccc2)c1, FC(F)(F)Oc1[c]ccc(-c2ccccc2)c1 + [H], 114.8

Deprotonation enthalpy

substituent: molecule, product, deprotonation enthalpy (kcal/mol)
cyano: N#Cc1ccc2c(Cl)c[nH]c2c1, N#Cc1ccc2c(Cl)c[n-]c2c1, 329.2
carboxy: O=C(O)c1ccc2c(Cl)c[nH]c2c1, O=C(O)c1ccc2c(Cl)c[n-]c2c1, 333.6
acetyl: CC(=O)c1ccc2c(Cl)c[nH]c2c1, CC(=O)c1ccc2c(Cl)c[n-]c2c1, 333.6
ethynyl: C#Cc1ccc2c(Cl)c[nH]c2c1, C#Cc1ccc2c(Cl)c[n-]c2c1, 336.7
acetoxy: CC(=O)Oc1ccc2c(Cl)c[nH]c2c1, CC(=O)Oc1ccc2c(Cl)c[n-]c2c1, 336.8
fluoro: Fc1ccc2c(Cl)c[nH]c2c1, Fc1ccc2c(Cl)c[n-]c2c1, 338.6
isopropyl: CC(C)c1ccc2c(Cl)c[nH]c2c1, CC(C)c1ccc2c(Cl)c[n-]c2c1, 342.3
amino: Nc1ccc2c(Cl)c[nH]c2c1, Nc1ccc2c(Cl)c[n-]c2c1, 344.6